Enthalpies of isomers, calculated (isolated molecules, 298.15 K):

C20H33N2PS (±0.3 kcal/mol):

isomer: ΔH relative to the lowest isomer listed (kcal/mol)
CP(C)[C@H]1NCC[C@H]2CC[C@H](SCCCCc3ccccc3)[C@H]2N1: 0.0
CP(C)[C@H]1NCC[C@H]2CC[C@H](SCCCCc3ccccc3)[C@@H]2N1: 0.4
CP(C)[C@H]1NCC[C@H]2CC[C@@H](SCCCCc3ccccc3)[C@@H]2N1: 1.0
CP(C)[C@H]1NCC[C@H]2CC[C@@H](SCCCCc3ccccc3)[C@H]2N1: 1.6

C3H11OPSi (±0.3 kcal/mol):

CP(C)C[SiH2]O: 0.0
CP(C)(=O)C[SiH3]: 2.7
CO[SiH2]P(C)C: 18.7
CP(C)CO[SiH3]: 24.4
OCCC[P@H][SiH3]: 49.7

C7H11F3N2O (±0.2 kcal/mol):

NC(=O)[C@H]1CCCN[C@@H]1C(F)(F)F: 0.0
NC(=O)[C@H]1CCCN[C@H]1C(F)(F)F: 0.6

C18H32N4O2 (±0.3 kcal/mol):

O=C(N[C@H]1CCCCN1)N[C@H]1[C@H]2CCOC[C@H]2CCN[C@@H]2CC[C@H]12: 0.0
O=C(N[C@H]1CCCCN1)N[C@H]1[C@H]2CCOC[C@@H]2CCN[C@H]2CC[C@@H]12: 2.1
O=C(N[C@H]1CCCCN1)N[C@H]1[C@H]2CCOC[C@H]2CCN[C@H]2CC[C@H]12: 6.0

C6H7NO (±0.18 kcal/mol):

C#C/C=C\NC(C)=O: 0.0
C#C/C=C/NC(C)=O: 3.1

C9H9NO2 (±0.5 kcal/mol):

CC(=O)c1cccc(C(N)=O)c1: 0.0
CC(=O)Nc1cccc(C=O)c1: 8.6
OCc1c[nH]c2cc(O)ccc12: 18.1
Nc1cc2ccc(CO)cc2o1: 23.5
NCc1cc2ccc(O)cc2o1: 24.1
Nc1ccc2cc(CO)oc2c1: 24.2
OCc1ccc2c(O)c[nH]c2c1: 24.2
NCc1ccc2cc(O)oc2c1: 25.1
COc1c[nH]c2cc(O)ccc12: 29.3
COc1ccc2c(O)c[nH]c2c1: 30.9
COc1ccc2cc(N)oc2c1: 30.9
COc1cc2ccc(N)cc2o1: 31.0